# Bonds broken and formed, calculated (gas phase, 298.15 K, bond dissociation enthalpies in kJ/mol, from a machine-learned potential, ±2 kJ/mol)

CC(=O)c1cncnc1 + ClCl → O=C(CCl)c1cncnc1 + Cl
Broken: C-H in CC(=O)c1cncnc1 404.1, Cl-Cl in ClCl 242.0
Formed: C-Cl in O=C(CCl)c1cncnc1 313.6, H-Cl in Cl 431.1
ΔH = 646.1 - 744.7 = -98.6 kJ/mol

COC(=O)c1c[nH]c2cc(N(C)C)ccc12 + O → CN(C)c1ccc2c(O)c[nH]c2c1 + COC=O
Broken: C-C in COC(=O)c1c[nH]c2cc(N(C)C)ccc12 490.6, O-H in O 496.4
Formed: C-O in CN(C)c1ccc2c(O)c[nH]c2c1 470.2, C-H in COC=O 415.9
ΔH = 987.0 - 886.1 = 100.9 kJ/mol

O=[N+]([O-])c1cc(C(F)F)[nH]n1 + CCl → C[N+](=O)[O-] + FC(F)c1cc(Cl)n[nH]1
Broken: N-C in O=[N+]([O-])c1cc(C(F)F)[nH]n1 306.4, C-Cl in CCl 349.7
Formed: N-C in C[N+](=O)[O-] 253.2, C-Cl in FC(F)c1cc(Cl)n[nH]1 416.7
ΔH = 656.1 - 669.9 = -13.8 kJ/mol